**Bonds broken and formed, computed (gas phase, 298.15 K, bond dissociation enthalpies in kcal/mol, ±0.6 kcal/mol)**

ON=C(Cc1ccco1)c1cccs1 + hydrogen sulfide, S -> ON=C(CS)c1cccs1 + furan, c1ccoc1
Broken: C-C in ON=C(Cc1ccco1)c1cccs1 100.1, S-H in hydrogen sulfide, S 90.9
Formed: C-S in ON=C(CS)c1cccs1 62.8, C-H in furan, c1ccoc1 119.9
ΔH = 191.0 - 182.7 = 8.3 kcal/mol